# Vibrations, computed (gas phase, harmonic)

## CC[C@H]1O[C@@H]1[C@@H]1CO1, C6H10O2

Vibrational wavenumbers, cm⁻¹: 50, 86, 126, 167, 228, 278, 372, 448, 495, 542, 758, 827, 842, 877, 908, 948, 1002, 1022, 1059, 1088, 1108, 1144, 1163, 1169, 1182, 1190, 1262, 1297, 1301, 1337, 1394, 1418, 1447, 1481, 1506, 1512, 1526, 1537, 3041, 3042, 3086, 3117, 3120, 3121, 3128, 3130, 3137, 3216
Zero-point energy: 96.1 kcal/mol
Entropy at 298.15 K (vibrations below 60 cm^-1 counted as 60): 379.2 J/(mol K)
Rotational constants (GHz): 5.515, 1.029, 0.987

## CP(C)[C@H](Sc1ccccc1O)[C@@H]1C[C@H]2CCN[C@@H]21, C15H22NOPS

Vibrational wavenumbers, cm⁻¹: 40, 51, 56, 61, 87, 122, 150, 155, 176, 188, 204, 211, 215, 238, 253, 262, 283, 287, 352, 357, 386, 415, 446, 471, 527, 554, 567, 580, 618, 653, 686, 696, 730, 734, 743, 766, 786, 799, 826, 831, 851, 862, 871, 881, 893, 908, 921, 929, 944, 961, 967, 975, 990, 1003, 1027, 1052, 1072, 1086, 1107, 1116, 1142, 1158, 1169, 1172, 1195, 1203, 1215, 1224, 1240, 1246, 1251, 1267, 1270, 1296, 1310, 1319, 1325, 1330, 1344, 1370, 1383, 1403, 1433, 1442, 1460, 1468, 1476, 1481, 1488, 1493, 1504, 1510, 1522, 1612, 1643, 2972, 3025, 3032, 3036, 3057, 3063, 3064, 3073, 3079, 3104, 3114, 3122, 3125, 3125, 3126, 3142, 3148, 3181, 3188, 3201, 3210, 3536
Zero-point energy: 217.4 kcal/mol
Entropy at 298.15 K (vibrations below 60 cm^-1 counted as 60): 585.5 J/(mol K)
Rotational constants (GHz): 0.414, 0.286, 0.195